Conformers of C=CNC(=S)Nc1ccc(N)cc1, calculated (gas phase, atoms numbered as in the SMILES, hydrogens last, from a machine-learned potential, ±0.4 kJ/mol)

conformer: shape | energy above the lowest (kJ/mol)
- 1: C1-C2-N3-C4 179°; C2-N3-C4-S5 -2°; N3-C4-N6-C7 -3°; C4-N6-C7-C8 113°; C9-C10-N11-H21 26° | 0.0
- 2: C1-C2-N3-C4 -176°; C2-N3-C4-S5 156°; N3-C4-N6-C7 -38°; C4-N6-C7-C8 152°; C9-C10-N11-H21 27° | 13.5
- 3: C1-C2-N3-C4 175°; C2-N3-C4-S5 -155°; N3-C4-N6-C7 37°; C4-N6-C7-C8 -152°; C9-C10-N11-H21 26° | 13.8
- 4: C1-C2-N3-C4 169°; C2-N3-C4-S5 168°; N3-C4-N6-C7 180°; C4-N6-C7-C8 -57°; C9-C10-N11-H21 157° | 16.1
- 5: C1-C2-N3-C4 -178°; C2-N3-C4-S5 1°; N3-C4-N6-C7 178°; C4-N6-C7-C8 -122°; C9-C10-N11-H21 156° | 16.8